**Bond dissociation enthalpies, computed (isolated molecules, 298.15 K, some bonds left out, ±1.8 kJ/mol)**

CNC1CC1OC:

bond: radicals formed | bond dissociation enthalpy (kJ/mol)
C-H: CNC1[CH]C1OC + hydrogen atom, [H] | 457
C-H: CNC1C[C]1OC + hydrogen atom, [H] | 434
C-H: CN[C]1CC1OC + hydrogen atom, [H] | 415
C-H: [CH2]OC1CC1NC + hydrogen atom, [H] | 406
C-O: CNC1[CH]C1 + methoxy radical, C[O] | 397
C-N: C[NH] + COC1[CH]C1 | 389
C-H: [CH2]NC1CC1OC + hydrogen atom, [H] | 388
N-H: C[N]C1CC1OC + hydrogen atom, [H] | 381
C-N: methyl radical, [CH3] + COC1CC1[NH] | 322

C#CCSCC=C:

C-H: [C]#CCSCC=C + hydrogen atom, [H] | 557
C-C: [C]#C + [CH2]SCC=C | 491
C-H: [CH]=CCSCC#C + hydrogen atom, [H] | 468
C-H: C#CCSC[C]=C + hydrogen atom, [H] | 457
C-C: C#CCS[CH2] + vinyl radical, [CH]=C | 400
C-H: C#C[CH]SCC=C + hydrogen atom, [H] | 353
C-H: C#CCS[CH]C=C + hydrogen atom, [H] | 350
C-S: C#C[CH2] + C=CC[S] | 266
C-S: C#CC[S] + allyl radical, [CH2]C=C | 261

CSC1CCCC1Br:

C-H: CSC1C[CH]CC1Br + hydrogen atom, [H] | 406
C-H: CSC1CCC[C]1Br + hydrogen atom, [H] | 403
C-H: CSC1[CH]CCC1Br + hydrogen atom, [H] | 401
C-H: CSC1CC[CH]C1Br + hydrogen atom, [H] | 394
C-H: [CH2]SC1CCCC1Br + hydrogen atom, [H] | 392
C-H: CS[C]1CCCC1Br + hydrogen atom, [H] | 359
C-S: methyl radical, [CH3] + [S]C1CCCC1Br | 311
C-Br: CSC1[CH]CCC1 + bromine atom, [Br] | 291
C-S: C[S] + BrC1[CH]CCC1 | 283